Electron affinities of radicals, calculated (isolated molecules, 298.15 K, ±1.9 kJ/mol)

radical,anion,electron affinity (kJ/mol)
[NH]CC=CC1CC1,[NH-]CC=CC1CC1,87
[NH]CCCCC=O,[NH-]CCCCC=O,95
N#C[C]1CN(F)CCO1,N#C[C-]1CN(F)CCO1,172
NCCC[CH]C=O,NCCC[CH-]C=O,192
CS(=O)(=O)[CH]CCBr,CS(=O)(=O)[CH-]CCBr,236
[CH2]S(=O)(=O)CCCBr,[CH2-]S(=O)(=O)CCCBr,240